Geometry (computed, isolated molecules, Å, at the energy minimum):

CC(=O)c1ccc(C(C)=O)o1, C8H8O3

Rotational constants (GHz): 2.534, 0.674, 0.536

19
C8H8O3
C 0.021 2.653 1.020
C 1.297 1.933 0.686
O 2.397 2.430 0.823
C 1.184 0.561 0.166
C 2.138 -0.339 -0.218
C 1.442 -1.503 -0.629
C 0.113 -1.231 -0.469
C -1.084 -2.048 -0.726
C -2.421 -1.416 -0.458
O -0.955 -3.183 -1.138
O -0.059 0.028 0.017
H 0.263 3.635 1.413
H -0.598 2.747 0.128
H -0.552 2.084 1.751
H 3.198 -0.162 -0.198
H 1.844 -2.429 -0.999
H -3.203 -2.125 -0.706
H -2.494 -1.125 0.589
H -2.532 -0.509 -1.052

CC(=O)c1ccc(C(F)(F)F)o1, C7H5F3O2

Rotational constants (GHz): 2.124, 0.531, 0.460

17
C7H5F3O2
C -2.045 -0.234 -1.865
C -1.894 -0.876 -0.516
O -2.717 -1.629 -0.038
C -0.678 -0.559 0.254
C -0.256 -0.970 1.482
C 0.997 -0.330 1.710
C 1.230 0.415 0.600
C 2.351 1.318 0.226
F 2.946 0.933 -0.905
F 3.267 1.325 1.194
F 1.936 2.574 0.041
O 0.232 0.295 -0.300
H -2.027 0.851 -1.766
H -2.981 -0.556 -2.308
H -1.209 -0.509 -2.508
H -0.788 -1.643 2.129
H 1.636 -0.405 2.570

CC(=O)c1ccc(C(N)=O)o1, C7H7NO3

Rotational constants (GHz): 2.638, 0.669, 0.536

18
C7H7NO3
C -2.643 0.519 -0.668
C -1.854 1.287 0.357
O -2.317 2.213 0.991
C -0.461 0.875 0.583
C 0.501 1.354 1.425
C 1.657 0.560 1.206
C 1.319 -0.347 0.249
C 2.112 -1.423 -0.378
N 1.445 -2.169 -1.292
O 3.274 -1.601 -0.069
O 0.029 -0.171 -0.145
H -3.639 0.941 -0.737
H -2.146 0.567 -1.637
H -2.699 -0.531 -0.384
H 0.371 2.176 2.106
H 2.620 0.628 1.680
H 0.490 -1.975 -1.526
H 1.942 -2.903 -1.760